Bond strengths of CS(=O)C=[O+][O-], calculated (isolated molecules, 298.15 K, some bonds left out, machine-learned potential, ±0.4 kcal/mol)

bond	radicals formed	bond dissociation enthalpy (kcal/mol)
C-S	methyl radical ([CH3]) + O=[S]C=[O+][O-]	46.5
C-H	[CH2]S(=O)C=[O+][O-] + hydrogen atom ([H])	100.9
C-H	CS(=O)[C]=[O+][O-] + hydrogen atom ([H])	103.7